Computed conformers (gas phase, atoms numbered as in the SMILES, hydrogens last, machine-learned potential, ±0.1 kcal/mol)

**N[C@]1(CO[C@H]2CCCN2)CCN[C@H]1C(=O)O**

conformer: shape, ΔE (kcal/mol)
1: H17-N1-C2-C3 -62°; N1-C2-C3-O4 -60°; C2-C3-O4-C5 164°; C3-O4-C5-C6 179°; N12-C13-C14-O15 -169°; hydrogen bond O16-H···N12 1.85 Å, 0.00
2: H17-N1-C2-C3 175°; N1-C2-C3-O4 174°; C2-C3-O4-C5 -174°; C3-O4-C5-C6 82°; N12-C13-C14-O15 179°; hydrogen bond O16-H···N12 1.90 Å, 0.19
3: H17-N1-C2-C3 -67°; N1-C2-C3-O4 172°; C2-C3-O4-C5 -158°; C3-O4-C5-C6 179°; N12-C13-C14-O15 177°; hydrogen bond O16-H···N12 1.90 Å, 0.59
4: H17-N1-C2-C3 -167°; N1-C2-C3-O4 57°; C2-C3-O4-C5 179°; C3-O4-C5-C6 -61°; N12-C13-C14-O15 178°; hydrogen bond O16-H···N12 1.81 Å, 3.46
5: H17-N1-C2-C3 -175°; N1-C2-C3-O4 63°; C2-C3-O4-C5 172°; C3-O4-C5-C6 -178°; N12-C13-C14-O15 56°, 4.41

**N[C@]1(CO[C@H]2CCCN2)CCN[C@@H]1C(=O)O**

1: H17-N1-C2-C3 -163°; N1-C2-C3-O4 70°; C2-C3-O4-C5 136°; C3-O4-C5-C6 -177°; N12-C13-C14-O15 -168°; hydrogen bond N1-H···O15 2.14 Å; hydrogen bond O16-H···N12 1.83 Å, 0.00
2: H17-N1-C2-C3 -57°; N1-C2-C3-O4 48°; C2-C3-O4-C5 142°; C3-O4-C5-C6 169°; N12-C13-C14-O15 -21°; hydrogen bond N12-H···O15 2.16 Å; hydrogen bond O16-H···N9 1.84 Å, 2.53
3: H17-N1-C2-C3 -58°; N1-C2-C3-O4 54°; C2-C3-O4-C5 165°; C3-O4-C5-C6 177°; N12-C13-C14-O15 -179°; hydrogen bond O16-H···N12 1.86 Å, 2.81
4: H17-N1-C2-C3 63°; N1-C2-C3-O4 -63°; C2-C3-O4-C5 174°; C3-O4-C5-C6 80°; N12-C13-C14-O15 -152°; hydrogen bond O16-H···N12 2.05 Å, 3.18
5: H17-N1-C2-C3 -57°; N1-C2-C3-O4 66°; C2-C3-O4-C5 177°; C3-O4-C5-C6 -75°; N12-C13-C14-O15 -5°; hydrogen bond N12-H···O15 2.22 Å; hydrogen bond O16-H···O4 1.76 Å, 3.32

**N[C@]1(CO[C@@H]2CCCN2)CCN[C@H]1C(=O)O**

1: H17-N1-C2-C3 175°; N1-C2-C3-O4 170°; C2-C3-O4-C5 -157°; C3-O4-C5-C6 -84°; N12-C13-C14-O15 177°; hydrogen bond O16-H···N12 1.88 Å, 0.00
2: H17-N1-C2-C3 52°; N1-C2-C3-O4 -58°; C2-C3-O4-C5 -176°; C3-O4-C5-C6 -79°; N12-C13-C14-O15 -169°; hydrogen bond O16-H···N12 1.85 Å, 1.89
3: H17-N1-C2-C3 172°; N1-C2-C3-O4 -61°; C2-C3-O4-C5 175°; C3-O4-C5-C6 -80°; N12-C13-C14-O15 -170°; hydrogen bond O16-H···N12 1.86 Å, 2.34
4: H17-N1-C2-C3 46°; N1-C2-C3-O4 -58°; C2-C3-O4-C5 -153°; C3-O4-C5-C6 -174°; N12-C13-C14-O15 -18°; hydrogen bond O16-H···N1 1.88 Å, 2.35
5: H17-N1-C2-C3 67°; N1-C2-C3-O4 -169°; C2-C3-O4-C5 -171°; C3-O4-C5-C6 -164°; N12-C13-C14-O15 -146°, 4.74

**N[C@]1(COc2ccccc2B(O)O)CC[C@@H](NO)C1**

1: H20-N1-C2-C3 -178°; N1-C2-C3-O4 65°; C2-C3-O4-C5 -163°; C3-O4-C5-C6 64°; C9-C10-B11-O12 -5°; hydrogen bond O18-H···O13 1.94 Å, 0.00
2: H20-N1-C2-C3 -71°; N1-C2-C3-O4 -59°; C2-C3-O4-C5 156°; C3-O4-C5-C6 36°; C9-C10-B11-O12 19°; hydrogen bond O13-H···N1 2.05 Å, 2.51
3: H20-N1-C2-C3 -164°; N1-C2-C3-O4 -177°; C2-C3-O4-C5 179°; C3-O4-C5-C6 2°; C9-C10-B11-O12 179°, 3.88
4: H20-N1-C2-C3 72°; N1-C2-C3-O4 61°; C2-C3-O4-C5 -140°; C3-O4-C5-C6 -39°; C9-C10-B11-O12 -34°; hydrogen bond O13-H···N1 1.95 Å, 5.59
5: H20-N1-C2-C3 73°; N1-C2-C3-O4 60°; C2-C3-O4-C5 -147°; C3-O4-C5-C6 -37°; C9-C10-B11-O12 -31°; hydrogen bond O13-H···N1 2.00 Å, 5.68

**N[C@]1(CSc2cnc[nH]2)OCC[C@H]1C=O**

1: H16-N1-C2-C3 173°; N1-C2-C3-S4 -58°; C2-C3-S4-C5 -87°; C3-S4-C5-C6 -112°; C12-C13-C14-O15 0°; hydrogen bond N9-H···O10 2.13 Å, 0.00
2: H16-N1-C2-C3 -67°; N1-C2-C3-S4 -177°; C2-C3-S4-C5 -147°; C3-S4-C5-C6 -113°; C12-C13-C14-O15 -173°; hydrogen bond N9-H···O15 2.01 Å, 1.18
3: H16-N1-C2-C3 -179°; N1-C2-C3-S4 70°; C2-C3-S4-C5 -92°; C3-S4-C5-C6 -118°; C12-C13-C14-O15 7°; hydrogen bond N9-H···N1 2.15 Å, 2.23
4: H16-N1-C2-C3 -179°; N1-C2-C3-S4 -176°; C2-C3-S4-C5 96°; C3-S4-C5-C6 126°; C12-C13-C14-O15 -127°; hydrogen bond N9-H···O10 1.97 Å, 2.80

**N[C@]1(CSc2cnc[nH]2)OCC[C@@H]1C=O**

1: H16-N1-C2-C3 176°; N1-C2-C3-S4 -53°; C2-C3-S4-C5 -92°; C3-S4-C5-C6 -122°; C12-C13-C14-O15 -3°; hydrogen bond N9-H···O10 2.03 Å, 0.00
2: H16-N1-C2-C3 58°; N1-C2-C3-S4 -54°; C2-C3-S4-C5 -93°; C3-S4-C5-C6 -123°; C12-C13-C14-O15 1°; hydrogen bond N9-H···O10 2.01 Å, 0.05
3: H16-N1-C2-C3 58°; N1-C2-C3-S4 177°; C2-C3-S4-C5 96°; C3-S4-C5-C6 126°; C12-C13-C14-O15 -18°; hydrogen bond N9-H···O10 1.97 Å, 0.41
4: H16-N1-C2-C3 -62°; N1-C2-C3-S4 -180°; C2-C3-S4-C5 95°; C3-S4-C5-C6 125°; C12-C13-C14-O15 -128°; hydrogen bond N1-H···O15 2.22 Å; hydrogen bond N9-H···O10 1.98 Å, 0.62
5: H16-N1-C2-C3 172°; N1-C2-C3-S4 -53°; C2-C3-S4-C5 -92°; C3-S4-C5-C6 -125°; C12-C13-C14-O15 142°; hydrogen bond N9-H···O10 1.99 Å, 0.95